## Computed conformers (isolated molecules, atoms numbered as in the SMILES, hydrogens last, machine-learned potential, ±0.4 kJ/mol)

### CS[C@@]12O[C@@H](Cc3nnc(C(F)F)s3)C[C@@H]1N[C@H]2[C@@H](O)C(=O)O

conformer: shape | energy above the lowest (kJ/mol)
1: C1-S2-C3-O4 -65°; O4-C5-C6-C7 54°; C5-C6-C7-N8 86°; N9-C10-C11-F12 128°; N17-C18-C19-O20 41°; hydrogen bond O20-H···N17 2.12 Å; hydrogen bond O23-H···O20 1.93 Å | 0.00
2: C1-S2-C3-O4 51°; O4-C5-C6-C7 -178°; C5-C6-C7-N8 -103°; N9-C10-C11-F12 -122°; N17-C18-C19-O20 179°; hydrogen bond O20-H···O22 2.07 Å | 2.23
3: C1-S2-C3-O4 48°; O4-C5-C6-C7 -177°; C5-C6-C7-N8 84°; N9-C10-C11-F12 119°; N17-C18-C19-O20 52° | 4.82
4: C1-S2-C3-O4 45°; O4-C5-C6-C7 -177°; C5-C6-C7-N8 17°; N9-C10-C11-F12 123°; N17-C18-C19-O20 47° | 7.73
5: C1-S2-C3-O4 48°; O4-C5-C6-C7 66°; C5-C6-C7-N8 114°; N9-C10-C11-F12 118°; N17-C18-C19-O20 52° | 9.94

### CS[C@@]12O[C@@H]3CNCCCC[C@@]31CCN2C

1: C1-S2-C3-O4 47° | 0.00
2: C1-S2-C3-O4 47° | 2.43
3: C1-S2-C3-O4 47° | 9.59

### CS[C@@]12O[C@@H]3CNCCCC[C@]31CCN2C

1: C1-S2-C3-O4 178° | 0.00
2: C1-S2-C3-O4 27° | 9.63
3: C1-S2-C3-O4 179° | 12.34
4: C1-S2-C3-O4 28° | 21.61
5: C1-S2-C3-O4 62° | 29.61